Bond dissociation enthalpies, computed (isolated molecules, 298.15 K, machine-learned potential, ±2 kJ/mol)

N#CCCCCN:

bond: radicals formed | bond dissociation enthalpy (kJ/mol)
- C-C: [C]#N + [CH2]CCCN | 511.6
- C-C: [CH2]C#N + [CH2]CCN | 351.8
- C-C: [CH2]CC#N + [CH2]CN | 383.1
- C-C: [CH2]CCC#N + [CH2]N | 347.2
- C-N: [CH2]CCCC#N + amino radical, [NH2] | 359.6
- C-H: N#C[CH]CCCN + hydrogen atom, [H] | 388.3
- C-H: N#CC[CH]CCN + hydrogen atom, [H] | 415.2
- C-H: N#CCC[CH]CN + hydrogen atom, [H] | 415.5
- C-H: N#CCCC[CH]N + hydrogen atom, [H] | 386.7
- N-H: N#CCCCC[NH] + hydrogen atom, [H] | 416.6

C#CCC(=C)C=CC=C:

- C-C: [C]#C + [CH2]C(=C)C=CC=C | 474.4
- C-C: C#C[CH2] + C=[C]C=CC=C | 314.2
- C-C: C#CC[C]=C + [CH]=CC=C | 487.0
- C-C: [CH]=CC(=C)CC#C + vinyl radical, [CH]=C | 487.3
- C-H: [C]#CCC(=C)C=CC=C + hydrogen atom, [H] | 558.4
- C-H: C#C[CH]C(=C)C=CC=C + hydrogen atom, [H] | 341.5
- C-H: [CH]=C(C=CC=C)CC#C + hydrogen atom, [H] | 472.8
- C-H: C#CCC(=C)[C]=CC=C + hydrogen atom, [H] | 440.3
- C-H: C#CCC(=C)C=[C]C=C + hydrogen atom, [H] | 428.3
- C-H: C#CCC(=C)C=C[C]=C + hydrogen atom, [H] | 407.1
- C-H: [CH]=CC=CC(=C)CC#C + hydrogen atom, [H] | 467.9

CC(=O)NCC(=O)CO:

- C-C: methyl radical, [CH3] + O=[C]NCC(=O)CO | 374.5
- C-N: acetyl radical, C[C]=O + [NH]CC(=O)CO | 406.8
- C-N: CC([NH])=O + [CH2]C(=O)CO | 376.4
- C-C: [CH2]NC(C)=O + O=[C]CO | 336.4
- C-C: CC(=O)NC[C]=O + [CH2]O | 351.3
- C-O: [CH2]C(=O)CNC(C)=O + hydroxyl radical, [OH] | 371.3
- C-H: [CH2]C(=O)NCC(=O)CO + hydrogen atom, [H] | 417.9
- N-H: CC(=O)[N]CC(=O)CO + hydrogen atom, [H] | 455.3
- C-H: CC(=O)N[CH]C(=O)CO + hydrogen atom, [H] | 337.5
- C-H: CC(=O)NCC(=O)[CH]O + hydrogen atom, [H] | 337.4
- O-H: CC(=O)NCC(=O)C[O] + hydrogen atom, [H] | 452.5

Fc1nn[nH]n1:

- C-F: fluorine atom, [F] + [c]1nn[nH]n1 | 551.6
- N-H: FC1=N[N]N=N1 + hydrogen atom, [H] | 459.4

C=C(C)COP(=O)(O)O:

- C-C: C=[C]COP(=O)(O)O + methyl radical, [CH3] | 426.6
- C-C: C=[C]C + [CH2]OP(=O)(O)O | 414.5
- C-O: [CH2]C(=C)C + [O]P(=O)(O)O | 334.0
- O-P: C=C(C)C[O] + O=[P](O)O | 472.6
- O-P: C=C(C)CO[P](=O)O + hydroxyl radical, [OH] | 518.3
- C-H: [CH]=C(C)COP(=O)(O)O + hydrogen atom, [H] | 469.2
- C-H: [CH2]C(=C)COP(=O)(O)O + hydrogen atom, [H] | 375.1
- C-H: C=C(C)[CH]OP(=O)(O)O + hydrogen atom, [H] | 358.5
- O-H: C=C(C)COP([O])(=O)O + hydrogen atom, [H] | 478.6

O=C(C=CCO)CBr:

- C-C: O=[C]CBr + [CH]=CCO | 402.9
- C-C: [CH]=CC(=O)CBr + [CH2]O | 412.9
- C-O: [CH2]C=CC(=O)CBr + hydroxyl radical, [OH] | 318.7
- C-C: O=[C]C=CCO + [CH2]Br | 339.9
- C-Br: [CH2]C(=O)C=CCO + bromine atom, [Br] | 263.0
- C-H: O=C([C]=CCO)CBr + hydrogen atom, [H] | 463.2
- C-H: O=C(C=[C]CO)CBr + hydrogen atom, [H] | 449.1
- C-H: O=C(C=C[CH]O)CBr + hydrogen atom, [H] | 283.1
- O-H: [O]CC=CC(=O)CBr + hydrogen atom, [H] | 442.7
- C-H: O=C([CH]Br)C=CCO + hydrogen atom, [H] | 382.3